Geometry, computed (gas phase, Å, at the energy minimum):

CO[C@H]1CC[C@H]([C@H](O)[C@@H]2CCC[C@H]2NC(C)=O)O1, C13H23NO4:

Rotational constants (GHz): 0.623, 0.249, 0.209

41
C13H23NO4
H 1.3443 3.9786 1.3747
H -0.7999 1.0673 2.4986
O -0.6496 -1.3680 0.7311
C 0.9128 3.0155 1.6394
C -0.9306 1.5153 1.5110
C -3.0788 0.3080 1.6586
C 0.8945 -3.0781 -1.3465
H 1.3767 -2.9475 0.7825
O -2.6433 -0.5104 2.4644
C 0.1200 0.9463 0.5339
H 2.4134 -0.4827 -0.1285
C 1.0126 -1.9416 -2.3360
C 1.3416 1.8864 0.6837
H -0.2873 1.0153 -0.4764
C 2.4502 -1.0452 -3.9524
H 1.2788 -4.0072 -1.7578
H 1.6320 2.2819 -0.2883
O 0.9690 -0.7650 -1.5657
H 2.2074 1.3549 1.0788
N -2.3128 1.2885 1.1399
H 3.3941 -1.2545 -4.4464
H 1.2300 2.7850 2.6575
H -5.1585 0.3321 2.0601
C 1.4767 -1.0298 -0.2472
C 1.7089 -2.5433 -0.1701
H 0.9647 -0.5906 1.7638
H 2.4987 -0.0712 -3.4648
C -4.5089 0.2616 1.1910
H -0.9479 3.4818 0.6502
H -1.2291 -1.1771 1.4843
H 2.7643 -2.7684 -0.3087
O 2.2366 -2.0782 -3.0117
H -2.7156 1.8863 0.4403
C 0.4751 -0.5174 0.7797
H -1.0933 3.5026 2.4122
H 0.1993 -1.8647 -3.0629
H -4.6838 -0.7034 0.7209
H -4.7560 1.0556 0.4898
C -0.6076 3.0040 1.5749
H 1.6490 -1.0279 -4.6976
H -0.1477 -3.1950 -1.0600

CO[C@H]1CC[C@H]([C@@H](O)[C@@H]2CCC[C@H]2NC(C)=O)O1, C13H23NO4:

Rotational constants (GHz): 0.649, 0.237, 0.197

41
C13H23NO4
H 3.6955 -0.5343 4.2830
H -2.3123 0.5499 -1.3395
H -0.9675 1.5959 -4.0028
C -3.0931 -1.4771 0.0114
C -1.7572 -0.3188 -1.6971
H 3.5610 -1.3804 2.7268
H 1.8635 0.8022 3.7302
O -0.8821 1.1678 0.6837
C 2.1906 0.8791 2.6898
C 1.8257 1.7491 0.5325
C -0.2934 -0.1447 -1.2839
C -0.1126 0.0771 0.2162
H 0.1189 0.2528 -4.2790
C 0.1394 0.9853 -2.2178
H -1.7771 0.8253 0.8240
C 3.9922 -0.5147 3.2300
H -3.6991 -3.5357 -0.3572
H -1.4354 -1.3149 -3.5695
H -2.3689 -2.3496 -1.6760
H -4.7687 -2.5800 0.6914
H 0.8679 2.5052 2.3133
O 1.4876 -0.1080 1.9792
H -2.6561 -0.0520 -3.6701
C -3.7346 -2.7770 0.4215
C -0.5715 0.6856 -3.5573
H 0.2407 -1.0653 -1.5533
C -1.6999 -0.3129 -3.2208
H -0.2165 1.9300 -1.8057
C 1.3414 0.2926 0.6057
O 3.5814 0.6911 2.6170
H 1.1580 2.3675 -0.0585
H -0.4281 -0.8389 0.7283
H -3.2237 -3.1489 1.3074
C 1.8566 2.1797 1.9978
H 2.8252 1.7895 0.1043
H 5.0752 -0.5533 3.1629
H 1.2202 1.0568 -2.3254
N -2.4210 -1.4883 -1.1618
H 2.5907 2.9515 2.2110
O -3.1794 -0.4759 0.7142
H 1.9666 -0.3633 -0.0062

O=C(Oc1ccccc1)c1nsc(C(=O)O)n1, C10H6N2O4S:

Rotational constants (GHz): 1.511, 0.173, 0.159

23
C10H6N2O4S
C -0.3218 0.1709 -1.7774
C -1.6582 0.2586 -3.7566
C 0.5406 -0.7444 -2.3593
C -0.8123 -0.6656 -4.3589
H -2.0523 1.4039 -1.9647
C -1.4145 0.6834 -2.4554
H -2.5089 0.6498 -4.2950
O -0.0903 0.6885 -0.4999
H 0.9439 -1.8780 -4.1264
O 0.0524 -1.3676 0.4509
C 1.0562 0.2937 5.2985
C 0.2543 0.5688 1.8044
O 1.2760 -1.0144 5.4234
C 0.0645 -0.1730 0.5174
N 0.5987 -0.1320 2.9206
H 1.3837 -1.1294 -1.8072
C 0.2835 -1.1615 -3.6602
C 0.6905 0.7125 3.9144
N 0.0822 1.8718 1.8946
S 0.3508 2.3141 3.4473
O 1.1398 1.0762 6.2019
H 1.1459 -1.4287 4.5562
H -1.0046 -0.9975 -5.3686

C[C@H]1CC[C@H]2[C@H](N1)[C@H](C)C[C@H](OC(F)(F)F)N[C@H]2N, C12H22F3N3O:

Rotational constants (GHz): 0.580, 0.222, 0.216

41
C12H22F3N3O
C 0.4710 -2.5732 1.1856
C -1.1973 0.6131 -1.5596
C 0.5580 -4.0313 0.7799
H 0.4077 3.0195 2.3801
H 2.6551 0.0945 1.3702
H 1.0213 0.0964 -0.4700
O 0.8247 1.7291 -2.2393
C -2.9575 -0.7837 -0.4357
C 1.3052 2.7884 -2.8779
H -0.0114 3.4295 -0.1991
H 1.3760 -0.2779 2.5115
H -0.5386 -0.1542 -1.9647
H -0.9828 2.7136 -2.0352
H 0.0949 -2.5112 2.2213
H 1.2179 -4.5787 1.4520
H 1.6418 2.1096 0.6978
H -0.4230 -4.5077 0.8092
C -1.7663 0.1452 -0.2218
C 1.6917 -0.4093 1.4752
F 0.4900 3.2273 -3.8504
C -0.6750 -0.4846 0.6619
H -0.7926 1.9342 2.2496
N -0.2448 2.4482 -0.1751
C 1.8269 -1.8894 1.1473
C 0.6125 1.7501 0.7978
C 0.6669 0.2449 0.5523
N -0.4352 -1.8749 0.2743
C -0.4410 1.9488 -1.4833
N 0.2089 2.0527 2.1596
F 2.4652 2.4735 -3.4314
H 2.2445 -2.0137 0.1444
H 0.9467 -4.1114 -0.2348
H -2.1294 1.0265 0.3085
H 2.5018 -2.3786 1.8521
H -1.3154 -2.3739 0.2636
H -2.7073 -1.6126 -1.0987
H -2.0102 0.7369 -2.2764
F 1.5115 3.8480 -2.0696
H -3.3159 -1.1931 0.5106
H -3.7817 -0.2375 -0.8931
H -1.0147 -0.4330 1.7112

C[C@H]1CC[C@H]2[C@H](N1)[C@H](C)C[C@H](OC(F)(F)F)N[C@@H]2N, C12H22F3N3O:

Rotational constants (GHz): 0.851, 0.184, 0.171

41
C12H22F3N3O
N -1.0187 -0.1443 1.8314
F -2.3810 2.9710 3.7338
H 1.0721 -0.5590 3.3699
H -0.1071 -1.9301 1.7646
F -2.3857 0.8925 4.2666
C -0.1407 -1.5039 -2.7153
H 1.6361 -0.4899 -0.0033
F -1.0822 2.2670 5.3023
C 1.0545 2.2093 -1.2075
C 0.1868 -0.8969 1.5524
H -0.0473 -2.5400 -4.6045
H 0.7172 -3.4340 -2.2988
C 0.5609 -2.2958 -0.4750
H -1.3121 -0.2432 -0.6138
H 0.9850 1.6289 1.3299
O -0.5827 1.7424 3.2660
H 1.2629 -2.9128 0.0923
C 0.0933 -1.5331 -4.2126
N 1.3157 -0.4826 2.3899
C -0.2725 0.0519 -0.8122
H 1.1375 3.2518 -0.8982
C -0.0086 1.9053 0.9783
C 0.8275 -2.4002 -1.9657
H 1.1092 -1.2084 -4.4365
H -0.4953 0.4931 -2.7813
H 0.9713 2.1770 -2.2895
H -0.1021 2.9845 1.0971
C -1.0004 1.2633 1.9166
C 0.6073 -0.8575 0.0552
H -2.0101 1.6467 1.7697
H 1.9803 1.7030 -0.9337
H -1.0536 2.0334 -0.8889
H -1.1641 -1.8605 -2.5050
H -0.4389 -2.6959 -0.2739
C -0.1410 1.5620 -0.5054
H -0.6000 -0.8700 -4.7322
H 1.8452 -2.0766 -2.1988
C -1.5769 1.9645 4.1124
N 0.0591 -0.1478 -2.2253
H -1.6074 -0.5722 2.5257
H 2.1066 -1.0929 2.2232

CC(C)(C)c1cnc(Cl)cn1, C8H11ClN2:

Rotational constants (GHz): 2.639, 0.488, 0.453

22
C8H11ClN2
H 0.6506 0.4018 -2.2135
H -2.0226 2.9109 0.9079
C -0.8149 -1.7353 0.7161
C -0.1784 0.4646 -0.2174
C 0.3661 -0.8523 0.3027
H 0.6650 -0.0476 2.2935
H 1.5641 -2.5176 -0.3244
H 2.0640 -0.9961 -1.0559
C -1.4195 2.3323 0.2219
H 1.6098 -1.5041 1.9432
H 0.6096 -1.8264 -1.6324
H -1.4493 -1.9635 -0.1411
H 2.0961 0.0517 1.2600
C -1.1668 2.7905 -1.0719
H -1.4198 -1.2356 1.4699
N -0.4401 2.1182 -1.9345
C 0.0540 0.9509 -1.5009
C 1.1979 -1.5825 -0.7473
H -0.4462 -2.6750 1.1284
Cl -1.8318 4.3038 -1.5731
C 1.2386 -0.5665 1.5282
N -0.9265 1.1779 0.6409